Acidities, computed (gas phase, 298.15 K, ±2 kJ/mol)

**CC(=O)Nc1cccc(C(=O)CS)c1**

ion formed: atom, deprotonation enthalpy (kJ/mol)
CC(=O)Nc1cccc(C(=O)C[S-])c1: S, 1409.8
CC(=O)[N-]c1cccc(C(=O)CS)c1: N, 1414.6
CC(=O)Nc1cccc(C(=O)[CH-]S)c1: C, 1446.3
[CH2-]C(=O)Nc1cccc(C(=O)CS)c1: C, 1499.8

**CSC1CN1**

CSC1C[N-]1: N, 1565.1

**Cc1ccc(CC(=O)ON=CC(N)=O)cc1**

Cc1ccc([CH-]C(=O)ON=CC(N)=O)cc1: C, 1426.2
Cc1ccc(CC(=O)ON=CC([NH-])=O)cc1: N, 1444.9